Conformers of C[Si](C)(C)[C@@H]1[C@@H](CN)CCN[C@@H]1[N+](=O)[O-] (computed, isolated molecules, atoms numbered as in the SMILES, hydrogens last, ±0.4 kJ/mol)

{"conformer": "1", "shape": "C1-Si2-C5-C6 31°; C5-C6-C7-N8 61°; C6-C7-N8-H29 60°; N11-C12-N13-O14 37°; Si2 on C5 equatorial; C7 on C6 equatorial; N13 on C12 axial", "relative_energy_kj_per_mol": 0.0}
{"conformer": "2", "shape": "C1-Si2-C5-C6 152°; C5-C6-C7-N8 -176°; C6-C7-N8-H29 58°; N11-C12-N13-O14 43°; Si2 on C5 equatorial; C7 on C6 equatorial; N13 on C12 axial", "relative_energy_kj_per_mol": 0.4}
{"conformer": "3", "shape": "C1-Si2-C5-C6 38°; C5-C6-C7-N8 -69°; C6-C7-N8-H29 -67°; N11-C12-N13-O14 33°; Si2 on C5 equatorial; C7 on C6 equatorial; N13 on C12 axial", "relative_energy_kj_per_mol": 4.5}
{"conformer": "4", "shape": "C1-Si2-C5-C6 163°; C5-C6-C7-N8 -89°; C6-C7-N8-H29 -167°; N11-C12-N13-O14 26°; Si2 on C5 equatorial; C7 on C6 equatorial; N13 on C12 axial", "relative_energy_kj_per_mol": 11.9}
{"conformer": "5", "shape": "C1-Si2-C5-C6 -157°; C5-C6-C7-N8 -173°; C6-C7-N8-H29 -174°; N11-C12-N13-O14 174°; Si2 on C5 axial; C7 on C6 axial; N13 on C12 equatorial", "relative_energy_kj_per_mol": 20.4}